**Computed deprotonation enthalpies (isolated molecules, 298.15 K, from a machine-learned potential, ±0.5 kcal/mol)**

CC(=O)NC1CC1 (acetamidocyclopropane)

ion formed,atom,deprotonation enthalpy (kcal/mol)
CC(=O)[N-]C1CC1,N,358.2
[CH2-]C(=O)NC1CC1,C,375.0

N#CCBCCl

ion formed,atom,deprotonation enthalpy (kcal/mol)
N#C[CH-]BCCl,C,328.1

OB(O)C1CCSCO1

ion formed,atom,deprotonation enthalpy (kcal/mol)
[O-]B(O)C1CCSCO1,O,352.2

N#CC(O)Cc1ccc(N)cc1

ion formed,atom,deprotonation enthalpy (kcal/mol)
N#CC([O-])Cc1ccc(N)cc1,O,354.3
N#CC(O)Cc1ccc([NH-])cc1,N,355.8
N#C[C-](O)Cc1ccc(N)cc1,C,374.1